A relaxed molecule: calculated positions (pm); atoms in the order of the SMILES, hydrogens last

## C#CCC(=O)Cc1ccc(Cl)cc1

22
C#CCC(=O)Cc1ccc(Cl)cc1
C 41.1 329.5 -139.4
C -21.3 275.3 -51.7
C -94.6 209.8 56.1
C -4.3 143.7 160.1
O -28.3 155.3 277.9
C 109.5 58.0 108.7
C 54.9 -60.4 32.7
C 65.9 -68.9 -105.9
C 12.2 -176.8 -175.2
C -53.4 -276.6 -104.6
Cl -120.7 -411.2 -190.1
C -66.1 -270.2 33.6
C -11.8 -161.9 101.3
H 95.0 378.1 -217.0
H -158.0 131.3 13.9
H -158.7 280.4 108.4
H 172.7 118.0 43.4
H 167.6 25.9 195.0
H 116.3 9.7 -160.4
H 21.0 -183.7 -282.6
H -117.6 -348.9 86.6
H -21.5 -156.2 209.0

Double bond: C4=O5
Triple bond: C1#C2
Aromatic bonds: C7:C8, C7:C13, C8:C9, C9:C10, C10:C12, C12:C13